# Interaction energies, calculated (gas phase, molecules kept rigid in the shapes that they have in contact, zero with the same shapes far apart, machine-learned potential, ±0.1 kcal/mol)

## O=C[O-] and OO, O···H

| distance (Å) | energy (kcal/mol) |
| --- | --- |
| 1.35 | -20.9 |
| 1.55 | -33.5 |
| 1.75 | -36.2 |
| 1.95 | -34.7 |
| 2.15 | -31.5 |
| 2.45 | -26.3 |
| 2.75 | -21.7 |
| 3.25 | -16.0 |
| 3.75 | -12.1 |
| 4.75 | -7.6 |
| 5.75 | -5.2 |
| 7.75 | -2.8 |

## CSC(=O)CF and c1ccccc1, S···C

| distance (Å) | energy (kcal/mol) |
| --- | --- |
| 3.42 | -2.6 |
| 3.62 | -4.4 |
| 3.82 | -4.8 |
| 4.02 | -4.6 |
| 4.22 | -4.0 |
| 4.52 | -3.2 |
| 4.82 | -2.4 |
| 5.32 | -1.5 |
| 5.82 | -0.9 |
| 6.82 | -0.4 |
| 7.82 | -0.2 |
| 9.82 | -0.1 |

## NNC(=O)O and CCO, H···O

| distance (Å) | energy (kcal/mol) |
| --- | --- |
| 1.35 | -4.4 |
| 1.55 | -11.6 |
| 1.75 | -13.1 |
| 1.95 | -12.3 |
| 2.15 | -10.7 |
| 2.45 | -8.0 |
| 2.75 | -5.8 |
| 3.25 | -3.3 |
| 3.75 | -1.9 |
| 4.75 | -0.7 |
| 5.75 | -0.3 |
| 7.75 | -0.1 |

## OC/C=C/Br and C1CCOC1, H···O

| distance (Å) | energy (kcal/mol) |
| --- | --- |
| 1.43 | -3.2 |
| 1.63 | -8.6 |
| 1.83 | -9.8 |
| 2.03 | -9.2 |
| 2.23 | -8.0 |
| 2.53 | -6.1 |
| 2.83 | -4.5 |
| 3.33 | -2.8 |
| 3.83 | -1.8 |
| 4.83 | -0.8 |
| 5.83 | -0.4 |
| 7.83 | -0.2 |

## [SiH3]CBr and CCO, Si···O

| distance (Å) | energy (kcal/mol) |
| --- | --- |
| 2.87 | -2.9 |
| 3.07 | -4.5 |
| 3.27 | -4.9 |
| 3.47 | -4.7 |
| 3.67 | -4.2 |
| 3.97 | -3.3 |
| 4.27 | -2.6 |
| 4.77 | -1.6 |
| 5.27 | -1.1 |
| 6.27 | -0.5 |
| 7.27 | -0.3 |
| 9.27 | -0.1 |

## O=C[O-] and ClC(Cl)Cl, O···H

| distance (Å) | energy (kcal/mol) |
| --- | --- |
| 1.42 | -12.6 |
| 1.62 | -18.3 |
| 1.82 | -19.6 |
| 2.02 | -18.9 |
| 2.22 | -17.3 |
| 2.52 | -14.7 |
| 2.82 | -12.2 |
| 3.32 | -8.9 |
| 3.82 | -6.6 |
| 4.82 | -3.9 |
| 5.82 | -2.5 |
| 7.82 | -1.2 |